Calculated bonds broken and formed (gas phase, 298.15 K, bond dissociation enthalpies in kJ/mol, from a machine-learned potential, ±2 kJ/mol)

CCc1ccc(F)[nH]1 + bromine (BrBr) → hydrogen bromide (Br) + CC(Br)c1ccc(F)[nH]1
Broken: H-C in CCc1ccc(F)[nH]1 355, Br-Br in bromine (BrBr) 192
Formed: H-Br in hydrogen bromide (Br) 365, C-Br in CC(Br)c1ccc(F)[nH]1 240
ΔH = 547 - 605 = -58 kJ/mol

CCc1ccc(O)[nH]1 + hydrogen bromide (Br) → bromoethane (CCBr) + Oc1ccc[nH]1
Broken: C-C in CCc1ccc(O)[nH]1 460, Br-H in hydrogen bromide (Br) 365
Formed: C-Br in bromoethane (CCBr) 296, C-H in Oc1ccc[nH]1 503
ΔH = 825 - 799 = 26 kJ/mol